Conformers (calculated, isolated molecules, atoms numbered as in the SMILES, hydrogens last, from a machine-learned potential, ±0.4 kJ/mol)

CC(=O)CC[C@@H](Cl)CF:

conformer	shape	energy above the lowest (kJ/mol)
1	C1-C2-C4-C5 -177°; C2-C4-C5-C6 68°; C4-C5-C6-Cl7 64°; C5-C6-C8-F9 -55°	0.00
2	C1-C2-C4-C5 -162°; C2-C4-C5-C6 83°; C4-C5-C6-Cl7 -179°; C5-C6-C8-F9 73°	2.30
3	C1-C2-C4-C5 178°; C2-C4-C5-C6 176°; C4-C5-C6-Cl7 61°; C5-C6-C8-F9 173°	5.20
4	C1-C2-C4-C5 171°; C2-C4-C5-C6 -84°; C4-C5-C6-Cl7 -63°; C5-C6-C8-F9 172°	5.65
5	C1-C2-C4-C5 148°; C2-C4-C5-C6 -91°; C4-C5-C6-Cl7 57°; C5-C6-C8-F9 62°	6.08

CC(=O)CC[C@@H](N)CN:

conformer	shape	energy above the lowest (kJ/mol)
1	C1-C2-C4-C5 145°; C2-C4-C5-C6 -79°; C4-C5-C6-N7 50°; C5-C6-N7-H18 172°; C5-C6-C8-N9 176°	0.00
2	C1-C2-C4-C5 -162°; C2-C4-C5-C6 86°; C4-C5-C6-N7 173°; C5-C6-N7-H18 -44°; C5-C6-C8-N9 -64°; hydrogen bond N9-H···O3 2.17 Å	3.09
3	C1-C2-C4-C5 168°; C2-C4-C5-C6 -91°; C4-C5-C6-N7 -60°; C5-C6-N7-H18 -62°; C5-C6-C8-N9 65°; hydrogen bond N9-H···O3 2.18 Å	6.31
4	C1-C2-C4-C5 -172°; C2-C4-C5-C6 71°; C4-C5-C6-N7 64°; C5-C6-N7-H18 67°; C5-C6-C8-N9 59°	9.15
5	C1-C2-C4-C5 180°; C2-C4-C5-C6 -176°; C4-C5-C6-N7 63°; C5-C6-N7-H18 67°; C5-C6-C8-N9 179°	10.13

CC(=O)N[C@@H](CCC#N)CCc1ccccc1:

conformer	shape	energy above the lowest (kJ/mol)
1	C1-C2-N4-C5 179°; C2-N4-C5-C6 102°; N4-C5-C6-C7 -61°; C5-C6-C7-C8 180°; N4-C5-C10-C11 66°	0.00
2	C1-C2-N4-C5 178°; C2-N4-C5-C6 99°; N4-C5-C6-C7 -60°; C5-C6-C7-C8 -180°; N4-C5-C10-C11 63°	4.74
3	C1-C2-N4-C5 173°; C2-N4-C5-C6 82°; N4-C5-C6-C7 63°; C5-C6-C7-C8 -177°; N4-C5-C10-C11 75°	4.90
4	C1-C2-N4-C5 -178°; C2-N4-C5-C6 158°; N4-C5-C6-C7 -63°; C5-C6-C7-C8 76°; N4-C5-C10-C11 143°	5.46
5	C1-C2-N4-C5 -174°; C2-N4-C5-C6 73°; N4-C5-C6-C7 75°; C5-C6-C7-C8 -54°; N4-C5-C10-C11 175°	5.64